Effects of one substituent (computed, isolated molecules, 298.15 K, ±0.5 kcal/mol)

Addition of hydrogen cyanide to the carbonyl group with C#N

| substituent | molecule | product | reaction enthalpy (kcal/mol) |
| --- | --- | --- | --- |
| methoxy | COCC(CC=O)OC | COCC(CC(O)C#N)OC | -17.3 |
| 4-methoxyphenyl | COCC(CC=O)c1ccc(OC)cc1 | COCC(CC(O)C#N)c1ccc(OC)cc1 | -16.4 |
| allyl | C=CCC(CC=O)COC | C=CCC(COC)CC(O)C#N | -16.0 |
| H | COCCCC=O | COCCCC(O)C#N | -15.6 |
| 4-nitrophenyl | COCC(CC=O)c1ccc([N+](=O)[O-])cc1 | COCC(CC(O)C#N)c1ccc([N+](=O)[O-])cc1 | -14.7 |
| methylthio | COCC(CC=O)SC | COCC(CC(O)C#N)SC | -14.0 |
| trimethylsilyl | COCC(CC=O)[Si](C)(C)C | COCC(CC(O)C#N)[Si](C)(C)C | -12.5 |

Bond dissociation enthalpy

| substituent | molecule | product | bond dissociation enthalpy (kcal/mol) |
| --- | --- | --- | --- |
| 4-methylphenyl | Cc1ccc(C(Cl)CCP(C)C)cc1 | Cc1ccc([CH]CCP(C)C)cc1 + [Cl] | 73.9 |
| dimethylphosphino | CP(C)CCC(Cl)P(C)C | CP(C)[CH]CCP(C)C + [Cl] | 81.0 |
| silyl | CP(C)CCC([SiH3])Cl | CP(C)CC[CH][SiH3] + [Cl] | 81.3 |
| methylsulfonyl | CP(C)CCC(Cl)S(C)(=O)=O | CP(C)CC[CH]S(C)(=O)=O + [Cl] | 82.3 |
| H | CP(C)CCCCl | [CH2]CCP(C)C + [Cl] | 85.2 |
| fluoro | CP(C)CCC(F)Cl | CP(C)CC[CH]F + [Cl] | 86.1 |